# Bonds broken and formed, calculated (isolated molecules, 298.15 K, bond dissociation enthalpies in kcal/mol, from a machine-learned potential, ±0.6 kcal/mol)

COC(=O)c1cccc(C=CC[N+](=O)[O-])c1 + [H][H] (hydrogen) → O=C(O)c1cccc(C=CC[N+](=O)[O-])c1 + C (methane); broken O-C in COC(=O)c1cccc(C=CC[N+](=O)[O-])c1 88.1, H-H in [H][H] (hydrogen) 104.1; formed O-H in O=C(O)c1cccc(C=CC[N+](=O)[O-])c1 109.9, C-H in C (methane) 104.7; ΔH 192.2 - 214.6 = -22.4 kcal/mol